Conformers, computed (gas phase, atoms numbered as in the SMILES, hydrogens last, ±0.1 kcal/mol)

OC(O)(Cc1ccc(C(F)(F)F)cc1)C(F)(F)F:

| conformer | shape | relative energy (kcal/mol) |
| --- | --- | --- |
| 1 | H19-O1-C2-O3 -48°; O1-C2-O3-H20 -73°; O1-C2-C4-C5 71°; C2-C4-C5-C6 -81°; C7-C8-C9-F10 -151° | 0.00 |
| 2 | H19-O1-C2-O3 65°; O1-C2-O3-H20 -65°; O1-C2-C4-C5 -62°; C2-C4-C5-C6 90°; C7-C8-C9-F10 -31° | 2.68 |
| 3 | H19-O1-C2-O3 -54°; O1-C2-O3-H20 -68°; O1-C2-C4-C5 -61°; C2-C4-C5-C6 73°; C7-C8-C9-F10 88° | 2.88 |
| 4 | H19-O1-C2-O3 60°; O1-C2-O3-H20 50°; O1-C2-C4-C5 175°; C2-C4-C5-C6 74°; C7-C8-C9-F10 87° | 2.90 |
| 5 | H19-O1-C2-O3 68°; O1-C2-O3-H20 -68°; O1-C2-C4-C5 -62°; C2-C4-C5-C6 1°; C7-C8-C9-F10 150° | 5.27 |

OC(O)(Cc1ccc(Cl)cc1)C1CC1:

| conformer | shape | relative energy (kcal/mol) |
| --- | --- | --- |
| 1 | H15-O1-C2-O3 -63°; O1-C2-O3-H16 -63°; O1-C2-C4-C5 -55°; C2-C4-C5-C6 96°; O1-C2-C12-C13 -35° | 0.00 |
| 2 | H15-O1-C2-O3 -52°; O1-C2-O3-H16 -72°; O1-C2-C4-C5 174°; C2-C4-C5-C6 79°; O1-C2-C12-C13 36° | 0.73 |
| 3 | H15-O1-C2-O3 44°; O1-C2-O3-H16 68°; O1-C2-C4-C5 -67°; C2-C4-C5-C6 -95°; O1-C2-C12-C13 30° | 0.94 |
| 4 | H15-O1-C2-O3 73°; O1-C2-O3-H16 43°; O1-C2-C4-C5 176°; C2-C4-C5-C6 76°; O1-C2-C12-C13 79° | 1.34 |

OC(O)(Cc1ccc(Cl)cc1)c1cccs1:

| conformer | shape | relative energy (kcal/mol) |
| --- | --- | --- |
| 1 | H17-O1-C2-O3 69°; O1-C2-O3-H18 57°; O1-C2-C4-C5 54°; C2-C4-C5-C6 83°; O1-C2-C12-C13 -153° | 0.00 |
| 2 | H17-O1-C2-O3 -58°; O1-C2-O3-H18 -68°; O1-C2-C4-C5 67°; C2-C4-C5-C6 97°; O1-C2-C12-C13 -145° | 0.28 |
| 3 | H17-O1-C2-O3 -65°; O1-C2-O3-H18 -57°; O1-C2-C4-C5 -175°; C2-C4-C5-C6 94°; O1-C2-C12-C13 39° | 0.93 |
| 4 | H17-O1-C2-O3 59°; O1-C2-O3-H18 64°; O1-C2-C4-C5 -62°; C2-C4-C5-C6 89°; O1-C2-C12-C13 23° | 0.99 |
| 5 | H17-O1-C2-O3 -84°; O1-C2-O3-H18 68°; O1-C2-C4-C5 -67°; C2-C4-C5-C6 -95°; O1-C2-C12-C13 30° | 1.47 |

OC(O)(Cc1ccccc1)CC1CC1:

| conformer | shape | relative energy (kcal/mol) |
| --- | --- | --- |
| 1 | H15-O1-C2-O3 62°; O1-C2-O3-H16 66°; O1-C2-C4-C5 52°; C2-C4-C5-C6 80°; O1-C2-C11-C12 -63° | 0.00 |
| 2 | H15-O1-C2-O3 74°; O1-C2-O3-H16 51°; O1-C2-C4-C5 67°; C2-C4-C5-C6 103°; O1-C2-C11-C12 56° | 0.68 |
| 3 | H15-O1-C2-O3 52°; O1-C2-O3-H16 68°; O1-C2-C4-C5 -67°; C2-C4-C5-C6 82°; O1-C2-C11-C12 180° | 0.74 |
| 4 | H15-O1-C2-O3 52°; O1-C2-O3-H16 65°; O1-C2-C4-C5 -68°; C2-C4-C5-C6 84°; O1-C2-C11-C12 49° | 1.25 |
| 5 | H15-O1-C2-O3 -67°; O1-C2-O3-H16 -51°; O1-C2-C4-C5 -55°; C2-C4-C5-C6 94°; O1-C2-C11-C12 -69° | 1.64 |